## Calculated heats of reaction (gas phase, 298.15 K, ±0.4 to 1 kcal/mol)

{"reaction": "SCCCS + ClCl ⇌ SCC(Cl)CS + Cl", "type": "chlorination of a saturated carbon", "reaction_enthalpy_kcal_per_mol": -30.7, "delta_g_kcal_per_mol": -30.1}
{"reaction": "SCCCS + ClCl ⇌ SCCC(S)Cl + Cl", "type": "chlorination of a saturated carbon", "reaction_enthalpy_kcal_per_mol": -28.7, "delta_g_kcal_per_mol": -28.1}
{"reaction": "SCCCS + C ⇌ 2 CCS", "type": "exchange of groups with methane", "reaction_enthalpy_kcal_per_mol": 3.2, "delta_g_kcal_per_mol": 1.0}
{"reaction": "SCCCS + C ⇌ CCCS + CS", "type": "exchange of groups with methane", "reaction_enthalpy_kcal_per_mol": 3.9, "delta_g_kcal_per_mol": 1.6}
{"reaction": "C#CC1CC(SC)CCC1=O + O ⇌ C#CC1CC(SC)CCC1(O)O", "type": "hydration of the carbonyl group", "reaction_enthalpy_kcal_per_mol": -9.0, "delta_g_kcal_per_mol": 3.1}
{"reaction": "C#CC1CC(SC)CCC1=O + ClCl ⇌ C#CC1C(=O)CCC(SC)C1Cl + Cl", "type": "chlorination of a saturated carbon", "reaction_enthalpy_kcal_per_mol": -28.4, "delta_g_kcal_per_mol": -27.5}
{"reaction": "C#CC1CC(SC)CCC1=O + OO ⇌ C#CC1CC(S(C)=O)CCC1=O + O", "type": "oxidation of the sulfur atom with hydrogen peroxide", "reaction_enthalpy_kcal_per_mol": -50.1, "delta_g_kcal_per_mol": -48.6}
{"reaction": "C#CC1CC(SC)CCC1=O + [H][H] ⇌ C#CC1CC(SC)CCC1O", "type": "hydrogenation of the C=O bond", "reaction_enthalpy_kcal_per_mol": -18.2, "delta_g_kcal_per_mol": -9.1}
{"reaction": "O=C(O)C1CCCC(C(=O)O)N1 ⇌ O=C(O)C1CCCCN1 + O=C=O", "type": "loss of carbon dioxide", "reaction_enthalpy_kcal_per_mol": -5.3, "delta_g_kcal_per_mol": -15.9}
{"reaction": "O=C(O)C1CCCC(C(=O)O)N1 + CO ⇌ COC(=O)C1CCCC(C(=O)O)N1 + O", "type": "esterification with methanol", "reaction_enthalpy_kcal_per_mol": -4.5, "delta_g_kcal_per_mol": -3.4}
{"reaction": "O=C(O)C1CCCC(C(=O)O)N1 + CN ⇌ CNC(=O)C1CCCC(C(=O)O)N1 + O", "type": "condensation of the acid with methylamine", "reaction_enthalpy_kcal_per_mol": -8.5, "delta_g_kcal_per_mol": -8.2}
{"reaction": "O=C(O)C1CCCC(C(=O)O)N1 + C ⇌ CC1CCCC(C(=O)O)N1 + O=CO", "type": "exchange of groups with methane", "reaction_enthalpy_kcal_per_mol": 7.4, "delta_g_kcal_per_mol": 5.6}
{"reaction": "C=Cc1ccc2cccc(C(=O)OC)c2c1 + C ⇌ C=C + COC(=O)c1cccc2ccc(C)cc12", "type": "exchange of groups with methane", "reaction_enthalpy_kcal_per_mol": 7.1, "delta_g_kcal_per_mol": 5.9}
{"reaction": "C=Cc1ccc2cccc(C(=O)OC)c2c1 + O ⇌ COC(=O)c1cccc2ccc(CCO)cc12", "type": "addition of water to the C=C bond", "reaction_enthalpy_kcal_per_mol": -7.1, "delta_g_kcal_per_mol": 4.3}
{"reaction": "C=Cc1ccc2cccc(C(=O)OC)c2c1 + C ⇌ C=Cc1ccc2cccc(C)c2c1 + COC=O", "type": "exchange of groups with methane", "reaction_enthalpy_kcal_per_mol": 7.2, "delta_g_kcal_per_mol": 4.9}
{"reaction": "C=Cc1ccc2cccc(C(=O)OC)c2c1 + Cl ⇌ COC(=O)c1cccc2ccc(C(C)Cl)cc12", "type": "addition of hydrogen chloride to the C=C bond", "reaction_enthalpy_kcal_per_mol": -14.3, "delta_g_kcal_per_mol": -3.3}
{"reaction": "C#Cc1ccnc(OC)n1 + O[N+](=O)[O-] ⇌ C#Cc1nc(OC)ncc1[N+](=O)[O-] + O", "type": "nitration of the aromatic ring with nitric acid", "reaction_enthalpy_kcal_per_mol": -22.9, "delta_g_kcal_per_mol": -21.6}
{"reaction": "C#Cc1ccnc(OC)n1 + O[N+](=O)[O-] ⇌ C#Cc1cc([N+](=O)[O-])nc(OC)n1 + O", "type": "nitration of the aromatic ring with nitric acid", "reaction_enthalpy_kcal_per_mol": -26.3, "delta_g_kcal_per_mol": -25.0}
{"reaction": "C#Cc1ccnc(OC)n1 + [H][H] ⇌ C=Cc1ccnc(OC)n1", "type": "hydrogenation of the C#C bond to C=C", "reaction_enthalpy_kcal_per_mol": -45.0, "delta_g_kcal_per_mol": -36.0}
{"reaction": "C#Cc1ccnc(OC)n1 + ClCl ⇌ C#Cc1cc(Cl)nc(OC)n1 + Cl", "type": "chlorination of the aromatic ring", "reaction_enthalpy_kcal_per_mol": -30.6, "delta_g_kcal_per_mol": -30.1}
{"reaction": "C1=CCN(Cc2ccccc2)C=C1 + Cl ⇌ ClC1C=CN(Cc2ccccc2)CC1", "type": "addition of hydrogen chloride to the C=C bond", "reaction_enthalpy_kcal_per_mol": -15.1, "delta_g_kcal_per_mol": -4.0}
{"reaction": "C1=CCN(Cc2ccccc2)C=C1 + ClCl ⇌ Clc1cccc(CN2C=CC=CC2)c1 + Cl", "type": "chlorination of the aromatic ring", "reaction_enthalpy_kcal_per_mol": -30.0, "delta_g_kcal_per_mol": -29.3}
{"reaction": "C1=CCN(Cc2ccccc2)C=C1 + BrBr ⇌ BrC1C=CN(Cc2ccccc2)CC1Br", "type": "addition of bromine to the C=C bond", "reaction_enthalpy_kcal_per_mol": -29.7, "delta_g_kcal_per_mol": -17.5}
{"reaction": "C1=CCN(Cc2ccccc2)C=C1 + [H][H] ⇌ C1=CN(Cc2ccccc2)CCC1", "type": "hydrogenation of the C=C bond", "reaction_enthalpy_kcal_per_mol": -26.4, "delta_g_kcal_per_mol": -17.5}
{"reaction": "FC(F)(F)BCCCl ⇌ C=CBC(F)(F)F + Cl", "type": "loss of hydrogen chloride", "reaction_enthalpy_kcal_per_mol": 11.6, "delta_g_kcal_per_mol": 0.9}
{"reaction": "FC(F)(F)BCCCl + O ⇌ OCCBC(F)(F)F + Cl", "type": "exchange of chlorine for hydroxyl", "reaction_enthalpy_kcal_per_mol": 5.5, "delta_g_kcal_per_mol": 5.8}
{"reaction": "FC(F)(F)BCCCl + C ⇌ CCBC(F)(F)F + CCl", "type": "exchange of groups with methane", "reaction_enthalpy_kcal_per_mol": 4.2, "delta_g_kcal_per_mol": 2.4}
{"reaction": "CSCCc1cccc(NC(C)=O)c1 + ClCl ⇌ CSCCc1cccc(NC(=O)CCl)c1 + Cl", "type": "chlorination of a saturated carbon", "reaction_enthalpy_kcal_per_mol": -26.5, "delta_g_kcal_per_mol": -25.7}
{"reaction": "CSCCc1cccc(NC(C)=O)c1 + O ⇌ CC(=O)O + CSCCc1cccc(N)c1", "type": "hydrolysis of the C(=O)-N bond", "reaction_enthalpy_kcal_per_mol": 1.5, "delta_g_kcal_per_mol": 0.0}
{"reaction": "CSCCc1cccc(NC(C)=O)c1 + C ⇌ CCc1cccc(NC(C)=O)c1 + CSC", "type": "exchange of groups with methane", "reaction_enthalpy_kcal_per_mol": 4.0, "delta_g_kcal_per_mol": 1.5}
{"reaction": "CSCCc1cccc(NC(C)=O)c1 + ClCl ⇌ CSCC(Cl)c1cccc(NC(C)=O)c1 + Cl", "type": "chlorination of a saturated carbon", "reaction_enthalpy_kcal_per_mol": -28.9, "delta_g_kcal_per_mol": -28.6}
{"reaction": "C=CC1CCC(CC)C1 + Cl ⇌ CCC1CCC(C(C)Cl)C1", "type": "addition of hydrogen chloride to the C=C bond", "reaction_enthalpy_kcal_per_mol": -18.2, "delta_g_kcal_per_mol": -6.6}
{"reaction": "C=CC1CCC(CC)C1 + ClCl ⇌ C=CC1CC(Cl)C(CC)C1 + Cl", "type": "chlorination of a saturated carbon", "reaction_enthalpy_kcal_per_mol": -32.1, "delta_g_kcal_per_mol": -30.9}
{"reaction": "C=CC1CCC(CC)C1 + ClCl ⇌ C=CC1CCC(CC)C1Cl + Cl", "type": "chlorination of a saturated carbon", "reaction_enthalpy_kcal_per_mol": -32.1, "delta_g_kcal_per_mol": -31.6}
{"reaction": "C=CC1CCC(CC)C1 + C ⇌ C=CC1CCC(C)C1 + CC", "type": "exchange of groups with methane", "reaction_enthalpy_kcal_per_mol": 2.7, "delta_g_kcal_per_mol": 1.9}
{"reaction": "COC(=O)CN(C)C(=O)CS(C)(=O)=O + ClCl ⇌ COC(=O)CN(C)C(=O)CS(=O)(=O)CCl + Cl", "type": "chlorination of a saturated carbon", "reaction_enthalpy_kcal_per_mol": -21.8, "delta_g_kcal_per_mol": -22.0}
{"reaction": "COC(=O)CN(C)C(=O)CS(C)(=O)=O + ClCl ⇌ COC(=O)CN(C)C(=O)C(Cl)S(C)(=O)=O + Cl", "type": "chlorination of a saturated carbon", "reaction_enthalpy_kcal_per_mol": -21.3, "delta_g_kcal_per_mol": -20.6}
{"reaction": "COC(=O)CN(C)C(=O)CS(C)(=O)=O + C ⇌ CCS(C)(=O)=O + COC(=O)CN(C)C=O", "type": "exchange of groups with methane", "reaction_enthalpy_kcal_per_mol": 6.3, "delta_g_kcal_per_mol": 2.5}
{"reaction": "COC(=O)CN(C)C(=O)CS(C)(=O)=O + C ⇌ CCN(C)C(=O)CS(C)(=O)=O + COC=O", "type": "exchange of groups with methane", "reaction_enthalpy_kcal_per_mol": 8.6, "delta_g_kcal_per_mol": 5.2}
{"reaction": "NC(=O)c1cccc(NCc2ccccc2)c1 + C ⇌ Cc1cccc(NCc2ccccc2)c1 + NC=O", "type": "exchange of groups with methane", "reaction_enthalpy_kcal_per_mol": 8.8, "delta_g_kcal_per_mol": 5.5}
{"reaction": "NC(=O)c1cccc(NCc2ccccc2)c1 + ClCl ⇌ NC(=O)c1cccc(NC(Cl)c2ccccc2)c1 + Cl", "type": "chlorination of a saturated carbon", "reaction_enthalpy_kcal_per_mol": -32.3, "delta_g_kcal_per_mol": -32.0}
{"reaction": "NC(=O)c1cccc(NCc2ccccc2)c1 + ClCl ⇌ NC(=O)c1ccc(Cl)c(NCc2ccccc2)c1 + Cl", "type": "chlorination of the aromatic ring", "reaction_enthalpy_kcal_per_mol": -31.0, "delta_g_kcal_per_mol": -30.3}
{"reaction": "NC(=O)c1cccc(NCc2ccccc2)c1 + ClCl ⇌ NC(=O)c1cccc(NCc2cccc(Cl)c2)c1 + Cl", "type": "chlorination of the aromatic ring", "reaction_enthalpy_kcal_per_mol": -29.8, "delta_g_kcal_per_mol": -28.8}